**Enthalpies of homolysis, calculated (gas phase, 298.15 K, some bonds left out, from a machine-learned potential, ±2 kJ/mol)**

O=C(OCBr)C(O)Cc1ccccc1

bond,radicals formed,enthalpy of homolysis (kJ/mol)
C-H,O=C(OCBr)C(O)Cc1cc[c]cc1 + [H] (hydrogen atom),472.5
C-H,O=C(OCBr)C(O)Cc1c[c]ccc1 + [H] (hydrogen atom),470.9
C-H,O=C(OCBr)C(O)Cc1[c]cccc1 + [H] (hydrogen atom),470.2
O-H,[O]C(Cc1ccccc1)C(=O)OCBr + [H] (hydrogen atom),464.5
C-C,[CH2]C(O)C(=O)OCBr + [c]1ccccc1 (phenyl radical),439.1
C-H,O=C(O[CH]Br)C(O)Cc1ccccc1 + [H] (hydrogen atom),415.1
C-O,O=[C]C(O)Cc1ccccc1 + [O]CBr,409.8
C-H,O=C(OCBr)C(O)[CH]c1ccccc1 + [H] (hydrogen atom),383.9
C-C,O=[C]OCBr + O[CH]Cc1ccccc1,382.1
C-O,O=C([CH]Cc1ccccc1)OCBr + [OH] (hydroxyl radical),375.2
C-O,[O]C(=O)C(O)Cc1ccccc1 + [CH2]Br,369.8
C-H,O=C(OCBr)[C](O)Cc1ccccc1 + [H] (hydrogen atom),346.7
C-Br,[CH2]OC(=O)C(O)Cc1ccccc1 + [Br] (bromine atom),284.6
C-C,O=C([CH]O)OCBr + [CH2]c1ccccc1 (benzyl radical),268.6

O=C(OCBr)C(O)F

bond,radicals formed,enthalpy of homolysis (kJ/mol)
O-H,[O]C(F)C(=O)OCBr + [H] (hydrogen atom),457.6
C-F,O=C([CH]O)OCBr + [F] (fluorine atom),422.8
C-H,O=C(O[CH]Br)C(O)F + [H] (hydrogen atom),418.7
C-O,O=[C]C(O)F + [O]CBr,406.8
C-O,O=C([CH]F)OCBr + [OH] (hydroxyl radical),405.1
C-C,O=[C]OCBr + O[CH]F,378.1
C-H,O=C(OCBr)[C](O)F + [H] (hydrogen atom),377.8
C-Br,[CH2]OC(=O)C(O)F + [Br] (bromine atom),282.8